Bond strengths, calculated (gas phase, 298.15 K, some bonds left out, machine-learned potential, ±0.03 eV)

NC(NS(=O)(=O)C1CCCCSC1)C1CCNCC1

bond	radicals formed	bond dissociation enthalpy (eV)
C-S	NC(N[S](=O)=O)C1CCNCC1 + [CH]1CCCCSC1	3.143
N-S	[NH]C(N)C1CCNCC1 + O=[S](=O)C1CCCCSC1	3.273
C-C	N[CH]NS(=O)(=O)C1CCCCSC1 + [CH]1CCNCC1	3.611
C-N	amino radical ([NH2]) + O=S(=O)(N[CH]C1CCNCC1)C1CCCCSC1	3.724
C-N	N[CH]C1CCNCC1 + [NH]S(=O)(=O)C1CCCCSC1	3.751
C-H	NC(NS(=O)(=O)C1CCC[CH]SC1)C1CCNCC1 + hydrogen atom ([H])	3.948
C-H	NC(NS(=O)(=O)C1[CH]SCCCC1)C1CCNCC1 + hydrogen atom ([H])	3.954
C-H	N[C](NS(=O)(=O)C1CCCCSC1)C1CCNCC1 + hydrogen atom ([H])	3.974
C-H	NC(NS(=O)(=O)C1CCCCSC1)C1C[CH]NCC1 + hydrogen atom ([H])	4.055
C-H	NC(NS(=O)(=O)[C]1CCCCSC1)C1CCNCC1 + hydrogen atom ([H])	4.078
N-H	NC(NS(=O)(=O)C1CCCCSC1)C1CC[N]CC1 + hydrogen atom ([H])	4.111
C-H	NC(NS(=O)(=O)C1[CH]CCCSC1)C1CCNCC1 + hydrogen atom ([H])	4.162
C-H	NC(NS(=O)(=O)C1CC[CH]CSC1)C1CCNCC1 + hydrogen atom ([H])	4.166
C-H	NC(NS(=O)(=O)C1C[CH]CCSC1)C1CCNCC1 + hydrogen atom ([H])	4.179
C-H	NC(NS(=O)(=O)C1CCCCSC1)[C]1CCNCC1 + hydrogen atom ([H])	4.240
N-H	NC([N]S(=O)(=O)C1CCCCSC1)C1CCNCC1 + hydrogen atom ([H])	4.293
C-H	NC(NS(=O)(=O)C1CCCCSC1)C1[CH]CNCC1 + hydrogen atom ([H])	4.321
N-H	[NH]C(NS(=O)(=O)C1CCCCSC1)C1CCNCC1 + hydrogen atom ([H])	4.429

NC(O)(C=NO)c1cc([N+](=O)[O-])cnn1

bond	radicals formed	bond dissociation enthalpy (eV)
N-O	[N]=CC(N)(O)c1cc([N+](=O)[O-])cnn1 + hydroxyl radical ([OH])	2.693
C-N	amino radical ([NH2]) + O=[N+]([O-])c1cnnc([C](O)C=NO)c1	2.841
C-C	N[C](O)c1cc([N+](=O)[O-])cnn1 + [CH]=NO	3.082
C-O	N[C](C=NO)c1cc([N+](=O)[O-])cnn1 + hydroxyl radical ([OH])	3.094
C-C	N[C](O)C=NO + O=[N+]([O-])c1c[c]nnc1	3.442
O-H	NC(O)(C=N[O])c1cc([N+](=O)[O-])cnn1 + hydrogen atom ([H])	3.675
N-H	[NH]C(O)(C=NO)c1cc([N+](=O)[O-])cnn1 + hydrogen atom ([H])	4.528
C-H	NC(O)([C]=NO)c1cc([N+](=O)[O-])cnn1 + hydrogen atom ([H])	4.589
O-H	NC([O])(C=NO)c1cc([N+](=O)[O-])cnn1 + hydrogen atom ([H])	4.822
C-H	NC(O)(C=NO)c1cc([N+](=O)[O-])[c]nn1 + hydrogen atom ([H])	4.843
C-H	NC(O)(C=NO)c1[c]c([N+](=O)[O-])cnn1 + hydrogen atom ([H])	5.056

NC(O)(OCC(F)(F)F)c1ocnc1Oc1nnsn1

bond	radicals formed	bond dissociation enthalpy (eV)
C-O	NC(O)(OCC(F)(F)F)c1ocnc1[O] + [c]1nnsn1	3.419
C-O	N[C](O)c1ocnc1Oc1nnsn1 + [O]CC(F)(F)F	3.486
C-N	amino radical ([NH2]) + O[C](OCC(F)(F)F)c1ocnc1Oc1nnsn1	3.654
C-O	NC([O])(O)c1ocnc1Oc1nnsn1 + [CH2]C(F)(F)F	3.737
C-O	N[C](OCC(F)(F)F)c1ocnc1Oc1nnsn1 + hydroxyl radical ([OH])	3.855
C-C	[CH2]OC(N)(O)c1ocnc1Oc1nnsn1 + F[C](F)F	4.197
C-H	NC(O)(O[CH]C(F)(F)F)c1ocnc1Oc1nnsn1 + hydrogen atom ([H])	4.254
N-H	[NH]C(O)(OCC(F)(F)F)c1ocnc1Oc1nnsn1 + hydrogen atom ([H])	4.580
O-H	NC([O])(OCC(F)(F)F)c1ocnc1Oc1nnsn1 + hydrogen atom ([H])	4.730
C-C	N[C](O)OCC(F)(F)F + [c]1ocnc1Oc1nnsn1	4.790
C-H	NC(O)(OCC(F)(F)F)c1o[c]nc1Oc1nnsn1 + hydrogen atom ([H])	5.189
C-F	NC(O)(OC[C](F)F)c1ocnc1Oc1nnsn1 + fluorine atom ([F])	5.535

NC(O)c1c[nH]nn1

bond	radicals formed	bond dissociation enthalpy (eV)
C-N	amino radical ([NH2]) + O[CH]c1c[nH]nn1	3.538
C-O	N[CH]c1c[nH]nn1 + hydroxyl radical ([OH])	3.688
C-H	N[C](O)c1c[nH]nn1 + hydrogen atom ([H])	3.727
N-H	[NH]C(O)c1c[nH]nn1 + hydrogen atom ([H])	4.463
N-H	NC(O)C1=C[N]N=N1 + hydrogen atom ([H])	4.648
C-C	N[CH]O + [c]1c[nH]nn1	4.717
O-H	NC([O])c1c[nH]nn1 + hydrogen atom ([H])	4.739
C-H	NC(O)c1[c][nH]nn1 + hydrogen atom ([H])	5.311

NC(O)c1cn(C(=O)NC(=O)c2ncc[nH]2)nn1

bond	radicals formed	bond dissociation enthalpy (eV)
C-N	amino radical ([NH2]) + O=C(NC(=O)n1cc([CH]O)nn1)c1ncc[nH]1	3.397
C-H	N[C](O)c1cn(C(=O)NC(=O)c2ncc[nH]2)nn1 + hydrogen atom ([H])	3.639
C-O	N[CH]c1cn(C(=O)NC(=O)c2ncc[nH]2)nn1 + hydroxyl radical ([OH])	3.676
C-N	NC(O)C1=C[N]N=N1 + O=[C]NC(=O)c1ncc[nH]1	4.095
N-H	[NH]C(O)c1cn(C(=O)NC(=O)c2ncc[nH]2)nn1 + hydrogen atom ([H])	4.467
N-H	NC(O)c1cn(C(=O)NC(=O)C2=NC=C[N]2)nn1 + hydrogen atom ([H])	4.469
C-N	[NH]C(=O)n1cc(C(N)O)nn1 + O=[C]c1ncc[nH]1	4.617
C-N	NC(O)c1cn([C]=O)nn1 + [NH]C(=O)c1ncc[nH]1	4.671
C-C	N[CH]O + O=C(NC(=O)n1c[c]nn1)c1ncc[nH]1	4.720
O-H	NC([O])c1cn(C(=O)NC(=O)c2ncc[nH]2)nn1 + hydrogen atom ([H])	4.723
C-C	NC(O)c1cn(C(=O)N[C]=O)nn1 + [c]1ncc[nH]1	4.822
C-H	NC(O)c1cn(C(=O)NC(=O)c2n[c]c[nH]2)nn1 + hydrogen atom ([H])	5.132
N-H	NC(O)c1cn(C(=O)[N]C(=O)c2ncc[nH]2)nn1 + hydrogen atom ([H])	5.203
C-H	NC(O)c1cn(C(=O)NC(=O)c2nc[c][nH]2)nn1 + hydrogen atom ([H])	5.246
C-H	NC(O)c1[c]n(C(=O)NC(=O)c2ncc[nH]2)nn1 + hydrogen atom ([H])	5.381